## Computed reaction thermochemistry (gas phase, 298.15 K, from a machine-learned potential, ±0.8 kcal/mol)

reaction	type	ΔH (kcal/mol)
C1CCC(CSC2CCCS2)CC1 + OO (hydrogen peroxide) -> O=S(CC1CCCCC1)C1CCCS1 + O (water)	oxidation of the sulfur atom with hydrogen peroxide	-52.8
C1CCC(CSC2CCCS2)CC1 + ClCl (chlorine) -> ClC1CCC(CSC2CCCS2)CC1 + Cl (hydrogen chloride)	chlorination of a saturated carbon	-33.2
C1CCC(CSC2CCCS2)CC1 + C (methane) -> CC1CCCCC1 (methylcyclohexane) + CSC1CCCS1	exchange of groups with methane	2.9
C1CCC(CSC2CCCS2)CC1 + ClCl (chlorine) -> ClC1CCCC(CSC2CCCS2)C1 + Cl (hydrogen chloride)	chlorination of a saturated carbon	-32.6
C1CCC(NCC2CCCSC2)CC1 + OO (hydrogen peroxide) -> O=S1CCCC(CNC2CCCCC2)C1 + O (water)	oxidation of the sulfur atom with hydrogen peroxide	-51.9
C1CCC(NCC2CCCSC2)CC1 + C (methane) -> CC1CCCSC1 + CNC1CCCCC1	exchange of groups with methane	0.0
C1CCC(NCC2CCCSC2)CC1 + ClCl (chlorine) -> ClC1CCCCC1NCC1CCCSC1 + Cl (hydrogen chloride)	chlorination of a saturated carbon	-34.6
C1CCC(NCC2CCCSC2)CC1 + ClCl (chlorine) -> ClC1CCC(CNC2CCCCC2)CS1 + Cl (hydrogen chloride)	chlorination of a saturated carbon	-33.7
C1CCC(NCC2CCNCC2)CC1 + ClCl (chlorine) -> ClC1CCCC(NCC2CCNCC2)C1 + Cl (hydrogen chloride)	chlorination of a saturated carbon	-32.1
C1CCC(NCC2CCNCC2)CC1 + C (methane) -> CC1CCNCC1 + CNC1CCCCC1	exchange of groups with methane	3.8
C1CCC(NCC2CCNCC2)CC1 + ClCl (chlorine) -> ClC(NC1CCCCC1)C1CCNCC1 + Cl (hydrogen chloride)	chlorination of a saturated carbon	-35.3